Computed proton affinities of C#Cc1cccc(-c2ccccc2)n1 (isolated molecules, 298.15 K, ±0.03 eV)

ion formed,atom,proton affinity (eV)
C#Cc1cccc(-c2ccccc2)[nH+]1,N,9.918